Conformers (computed, gas phase, atoms numbered as in the SMILES, hydrogens last, ±0.4 kJ/mol):

CO[C@@H](c1ccccn1)[C@@H]1CC[C@H](CN)C[C@@](N)(NN)C1

conformer: shape, relative energy (kJ/mol)
1: C1-O2-C3-C4 66°; O2-C3-C4-C5 48°; O2-C3-C10-C11 178°; C12-C13-C14-N15 -65°; C13-C14-N15-H38 -72°; hydrogen bond N20-H···N18 2.21 Å, 0.00
2: C1-O2-C3-C4 71°; O2-C3-C4-C5 45°; O2-C3-C10-C11 -176°; C12-C13-C14-N15 -57°; C13-C14-N15-H38 -166°; hydrogen bond N18-H···N15 2.09 Å, 4.74
3: C1-O2-C3-C4 66°; O2-C3-C4-C5 -114°; O2-C3-C10-C11 -173°; C12-C13-C14-N15 172°; C13-C14-N15-H38 171°, 5.06
4: C1-O2-C3-C4 77°; O2-C3-C4-C5 20°; O2-C3-C10-C11 68°; C12-C13-C14-N15 60°; C13-C14-N15-H38 -174°, 5.98
5: C1-O2-C3-C4 64°; O2-C3-C4-C5 -146°; O2-C3-C10-C11 -63°; C12-C13-C14-N15 -61°; C13-C14-N15-H38 -173°; hydrogen bond N18-H···N15 2.10 Å; hydrogen bond N20-H···N18 2.29 Å, 8.91

CO[C@@H](c1ccccn1)[C@@H]1CC[C@H](CN)C[C@](N)(NN)C1

1: C1-O2-C3-C4 70°; O2-C3-C4-C5 46°; O2-C3-C10-C11 -173°; C12-C13-C14-N15 64°; C13-C14-N15-H38 -173°, 0.00
2: C1-O2-C3-C4 72°; O2-C3-C4-C5 41°; O2-C3-C10-C11 -169°; C12-C13-C14-N15 64°; C13-C14-N15-H38 -171°, 1.78
3: C1-O2-C3-C4 78°; O2-C3-C4-C5 19°; O2-C3-C10-C11 65°; C12-C13-C14-N15 58°; C13-C14-N15-H38 174°, 1.93
4: C1-O2-C3-C4 167°; O2-C3-C4-C5 24°; O2-C3-C10-C11 -56°; C12-C13-C14-N15 174°; C13-C14-N15-H38 -68°, 3.44
5: C1-O2-C3-C4 69°; O2-C3-C4-C5 48°; O2-C3-C10-C11 178°; C12-C13-C14-N15 171°; C13-C14-N15-H38 -160°, 7.94

C=C(CO/C=C/C(C)(C)C)P(C)C

1: C1-C2-C3-O4 -123°; C2-C3-O4-C5 -178°; C3-O4-C5-C6 0°; C5-C6-C7-C8 121°; C1-C2-P11-C12 105°, 0.00
2: C1-C2-C3-O4 -124°; C2-C3-O4-C5 -176°; C3-O4-C5-C6 -2°; C5-C6-C7-C8 118°; C1-C2-P11-C12 -153°, 0.09
3: C1-C2-C3-O4 127°; C2-C3-O4-C5 176°; C3-O4-C5-C6 1°; C5-C6-C7-C8 -122°; C1-C2-P11-C12 -4°, 0.41
4: C1-C2-C3-O4 -133°; C2-C3-O4-C5 77°; C3-O4-C5-C6 -4°; C5-C6-C7-C8 -124°; C1-C2-P11-C12 -146°, 1.12
5: C1-C2-C3-O4 -8°; C2-C3-O4-C5 179°; C3-O4-C5-C6 -1°; C5-C6-C7-C8 -122°; C1-C2-P11-C12 115°, 1.45